Calculated positions (Å), relaxed molecules. Atoms in no particular order

atom	x (Å)	y (Å)	z (Å)
C1	-0.97	0.55	0.48
H2	1.42	-0.76	1.56
C3	1.86	-0.52	0.59
O4	4.29	-2.10	-1.52
H5	-1.50	-1.13	-1.62
C6	3.46	-1.09	-1.18
C7	-3.25	0.22	1.53
H8	-1.68	1.89	-1.11
C9	1.34	0.75	-0.02
H10	-2.11	2.06	1.45
O11	0.25	1.26	0.72
C12	-1.70	-0.09	-1.83
H13	-3.78	0.38	0.59
H14	4.69	-1.85	-2.36
H15	-2.09	0.17	-2.80
H16	2.12	1.52	0.01
H17	-1.44	0.85	2.52
H18	1.09	0.60	-1.07
H19	3.08	-2.23	0.64
H20	-3.08	-0.85	1.63
O21	3.31	-0.11	-1.88
C22	-1.93	0.99	1.56
H23	-3.90	0.53	2.35
C24	2.79	-1.34	0.10
H25	-0.79	-0.53	0.57
C26	-1.48	0.84	-0.90

Bonds of each atom but hydrogen, with their lengths:
C1: O11 1.43, C22 1.51, H25 1.10, C26 1.50
C3: H2 1.09, C9 1.50, C24 1.33
O4: C6 1.35, H14 0.96
C6: O4 1.35, O21 1.21, C24 1.47
C7: H13 1.09, H20 1.09, C22 1.53, H23 1.09
C9: C3 1.50, O11 1.41, H16 1.10, H18 1.09
O11: C1 1.43, C9 1.41
C12: H5 1.08, H15 1.08, C26 1.33
O21: C6 1.21
C22: C1 1.51, C7 1.53, H10 1.09, H17 1.09
C24: C3 1.33, C6 1.47, H19 1.08
C26: C1 1.50, H8 1.09, C12 1.33

Double bonds: C3=C24, C6=O21, C12=C26

SMILES: C=C[C@H](CC)OC/C=C\C(=O)O

Atoms in the order of the SMILES: C12, C26, C1, C22, C7, O11, C9, C3, C24, C6, O21, O4

atom	x (Å)	y (Å)	z (Å)
H1	-2.27	0.06	-0.01
C2	-0.59	-0.18	-2.26
H3	0.37	0.15	-1.86
H4	-0.42	-0.60	-3.25
N5	3.26	1.42	2.45
H6	1.23	2.82	1.47
C7	1.88	-0.50	1.77
N8	-2.19	1.88	-2.44
O9	3.36	2.63	2.54
H10	2.65	-1.15	2.15
N11	-2.47	-1.81	-1.87
H12	0.58	-2.07	1.14
C13	-0.08	1.23	0.82
C14	-0.27	-0.15	0.71
C15	2.03	0.87	1.85
H16	-1.91	-1.53	0.64
H17	-3.17	-1.09	-1.97
C18	0.72	-1.00	1.20
H19	-0.85	1.91	0.44
C20	-1.50	-0.71	0.05
C21	-1.46	0.99	-2.39
H22	-0.50	-2.06	-1.28
C23	1.07	1.75	1.39
C24	-1.23	-1.25	-1.35
H25	-2.33	-2.23	-2.78
O26	4.10	0.62	2.83

Bonds of each atom but hydrogen, with their lengths:
C2: H3 1.09, H4 1.09, C21 1.46, C24 1.54
N5: O9 1.22, C15 1.47, O26 1.22
C7: H10 1.08, C15 1.38, C18 1.39
N8: C21 1.15
O9: N5 1.22
N11: H17 1.01, C24 1.46, H25 1.01
C13: C14 1.40, H19 1.10, C23 1.38
C14: C13 1.40, C18 1.39, C20 1.50
C15: N5 1.47, C7 1.38, C23 1.38
C18: C7 1.39, H12 1.08, C14 1.39
C20: H1 1.09, C14 1.50, H16 1.09, C24 1.52
C21: C2 1.46, N8 1.15
C23: H6 1.08, C13 1.38, C15 1.38
C24: C2 1.54, N11 1.46, C20 1.52, H22 1.09
O26: N5 1.22

Double bond: N5=O9
Triple bond: N8#C21
Aromatic bonds: C7:C15, C7:C18, C13:C14, C13:C23, C14:C18, C15:C23

SMILES: N#CC[C@H](N)Cc1ccc([N+](=O)[O-])cc1

Atoms in the order of the SMILES: N8, C21, C2, C24, N11, C20, C14, C13, C23, C15, N5, O9, O26, C7, C18